**Enthalpies of isomers, computed (isolated molecules, 298.15 K)**

C6H5F3O (±0.8 kJ/mol)

| isomer | enthalpy above the lowest of these (kJ/mol) |
| --- | --- |
| CC#C/C=C\OC(F)(F)F | 0 |
| CC#C/C=C/OC(F)(F)F | 1 |

C7H8FNO (±0.8 kJ/mol)

| isomer | enthalpy above the lowest of these (kJ/mol) |
| --- | --- |
| N#CC/C=C/C(=O)CCF | 0 |
| N#CC/C=C\C(=O)CCF | 7 |

C9H14N2O (±2 kJ/mol)

| isomer | enthalpy above the lowest of these (kJ/mol) |
| --- | --- |
| CCc1ccc(O)c(C)c1NN | 0 |
| CC(C)(C)c1ccc(NO)nc1 | 45 |
| C#CN1CCCCC[C@H]1/C=N/O | 293 |